# Calculated acidities (gas phase, 298.15 K, ±0.6 kcal/mol)

## COB(O)C(C(=O)c1ncc(Cl)nn1)c1ccncn1

ion formed	atom	deprotonation enthalpy (kcal/mol)
COB(O)[C-](C(=O)c1ncc(Cl)nn1)c1ccncn1	C	319.8
COB([O-])C(C(=O)c1ncc(Cl)nn1)c1ccncn1	O	339.0

## COB(O)C1([N+](=O)[O-])CC1(F)S

ion formed	atom	deprotonation enthalpy (kcal/mol)
COB(O)C1([N+](=O)[O-])CC1(F)[S-]	S	320.2
COB([O-])C1([N+](=O)[O-])CC1(F)S	O	338.9